Geometry and vibrations, computed (isolated molecules, Å, at the energy minimum)

**C[Si](C)(C)Cc1nnns1, C5H11N3SSi**

Frequencies (harmonic, cm-1): 15, 56, 80, 141, 158, 163, 165, 176, 213, 218, 226, 305, 313, 537, 587, 616, 649, 668, 680, 682, 707, 711, 720, 730, 784, 820, 870, 877, 879, 937, 1046, 1099, 1168, 1268, 1287, 1293, 1295, 1302, 1440, 1456, 1457, 1459, 1468, 1470, 1473, 1476, 3026, 3028, 3032, 3053, 3108, 3112, 3112, 3112, 3114, 3114, 3123
Zero-point energy: 100.2 kcal/mol
Entropy at 298.15 K (vibrations below 60 cm^-1 counted as 60): 466.9 J/(mol K)
Rotational constants (GHz): 1.963, 0.597, 0.549

21
C[Si](C)(C)Cc1nnns1
H -1.17 1.60 -1.08
H 3.00 -0.22 0.68
H 2.90 1.50 0.31
C 0.08 0.70 1.82
N -3.59 -1.96 0.17
N -3.42 -1.37 -0.95
H -1.01 0.66 1.88
H 0.26 1.51 -2.11
N -2.14 -1.10 -1.30
H 0.40 1.68 2.19
C -0.08 1.67 -1.08
Si 0.68 0.44 0.08
C -1.29 -1.52 -0.39
H 0.71 -2.04 0.13
H 0.48 -0.05 2.50
C 0.17 -1.31 -0.47
C 2.54 0.51 0.01
H 2.91 0.32 -1.00
H 0.48 -1.44 -1.51
S -2.11 -2.26 0.91
H 0.20 2.69 -0.79

**COC(=O)c1cccnc1Cn1ncnc1OC, C11H12N4O3**

Frequencies (harmonic, cm-1): 19, 28, 52, 70, 97, 108, 137, 158, 162, 170, 192, 210, 273, 277, 304, 344, 357, 398, 420, 472, 532, 552, 628, 665, 678, 695, 739, 750, 770, 821, 832, 842, 881, 892, 968, 980, 982, 1000, 1007, 1054, 1086, 1115, 1149, 1162, 1187, 1189, 1209, 1221, 1237, 1246, 1258, 1270, 1290, 1313, 1325, 1333, 1399, 1460, 1472, 1480, 1486, 1489, 1493, 1495, 1497, 1508, 1510, 1571, 1613, 1623, 1635, 1778, 3061, 3064, 3081, 3137, 3144, 3148, 3179, 3180, 3183, 3208, 3222, 3266
Zero-point energy: 146.5 kcal/mol
Entropy at 298.15 K (vibrations below 60 cm^-1 counted as 60): 540.6 J/(mol K)
Rotational constants (GHz): 0.686, 0.348, 0.284

30
COC(=O)c1cccnc1Cn1ncnc1OC
C -1.48 0.54 1.12
H 1.85 2.27 -3.73
H -1.00 -2.59 2.32
C 2.36 1.48 0.15
H -3.26 0.72 3.83
C -0.21 -1.37 0.06
N 2.26 1.54 -1.21
C 0.96 1.61 -1.37
C -1.12 1.52 0.03
H -1.50 2.49 0.34
H 3.30 1.42 0.67
C 1.40 -2.94 -0.54
N -2.26 1.05 2.07
C -2.61 0.26 3.10
H -2.48 -1.63 4.10
N 0.31 1.59 -0.20
H 2.06 -2.18 -0.96
C -2.18 -1.05 3.24
N 1.22 1.50 0.81
O 0.28 1.69 -2.51
C -1.02 -0.79 1.16
O -0.27 -1.01 -1.10
C 1.08 1.51 -3.68
H 0.78 -3.35 -1.33
H 0.39 1.60 -4.51
O 0.58 -2.36 0.48
H -1.57 1.24 -0.91
H 1.96 -3.72 -0.05
C -1.36 -1.58 2.26
H 1.54 0.53 -3.66

**NCc1cc(-c2ccccc2)nc(Br)n1, C11H10BrN3**

Frequencies (harmonic, cm-1): 31, 58, 74, 91, 145, 154, 171, 228, 238, 265, 282, 335, 408, 434, 473, 515, 556, 611, 626, 652, 657, 703, 765, 803, 832, 850, 861, 895, 910, 947, 991, 995, 1001, 1012, 1018, 1050, 1093, 1098, 1110, 1175, 1180, 1202, 1204, 1223, 1269, 1322, 1333, 1356, 1386, 1419, 1446, 1484, 1494, 1536, 1568, 1622, 1634, 1652, 1667, 3026, 3078, 3184, 3191, 3200, 3209, 3218, 3241, 3515, 3605
Zero-point energy: 120.9 kcal/mol
Entropy at 298.15 K (vibrations below 60 cm^-1 counted as 60): 488.6 J/(mol K)
Rotational constants (GHz): 0.564, 0.283, 0.191

25
NCc1cc(-c2ccccc2)nc(Br)n1
C -3.20 -1.56 -2.10
H -4.04 -2.09 -2.53
C 0.83 0.08 0.69
C -1.20 -1.56 -0.75
Br 1.88 4.02 -1.28
N 2.20 2.03 0.57
H 2.95 1.38 2.88
H 3.69 0.12 1.92
H -0.49 -2.10 -0.14
C 1.88 0.86 1.15
H 0.59 -0.84 1.19
C 2.74 0.47 2.32
C -1.94 0.48 -1.81
C 0.11 0.55 -0.41
C 1.45 2.37 -0.46
C -2.28 -2.23 -1.30
H 1.40 -0.25 3.69
H -3.73 0.33 -2.98
N 0.43 1.72 -0.99
H 2.83 -1.02 3.71
N 2.14 -0.61 3.10
C -3.02 -0.20 -2.35
H -2.41 -3.29 -1.11
C -1.02 -0.19 -1.00
H -1.79 1.53 -2.01

**C#Cc1cccc(/C=C/C(F)(F)F)c1, C11H7F3**

Frequencies (harmonic, cm-1): 12, 68, 72, 80, 138, 148, 219, 253, 307, 358, 389, 442, 468, 470, 532, 561, 567, 589, 618, 634, 664, 691, 699, 753, 804, 859, 885, 911, 934, 963, 996, 1003, 1015, 1112, 1169, 1174, 1174, 1189, 1254, 1296, 1311, 1340, 1348, 1361, 1466, 1517, 1624, 1650, 1722, 2168, 3178, 3183, 3198, 3200, 3208, 3214, 3462
Zero-point energy: 92.4 kcal/mol
Entropy at 298.15 K (vibrations below 60 cm^-1 counted as 60): 466.7 J/(mol K)
Rotational constants (GHz): 1.387, 0.293, 0.253

21
C#Cc1cccc(/C=C/C(F)(F)F)c1
H -0.28 -5.24 1.36
F 3.14 1.85 -2.78
C -1.46 -0.91 2.23
C -0.53 -2.98 1.30
H 0.48 -1.35 -0.51
C -0.24 0.56 0.18
C -0.69 -1.56 1.25
F 1.41 3.13 -2.69
F 1.47 1.48 -4.07
C -0.40 -4.18 1.33
H -2.20 0.97 2.93
H 1.53 -0.07 -1.90
C -0.09 -0.82 0.24
C -1.01 1.20 1.16
H -1.13 2.27 1.12
C 0.38 1.39 -0.86
H 0.13 2.44 -0.84
H -1.92 -1.49 3.02
C 1.80 1.87 -2.83
C 1.21 0.95 -1.81
C -1.61 0.47 2.18

**CP(C)CC(=O)/C=C(\O)[S@@](C)=O, C7H13O3PS**

Frequencies (harmonic, cm-1): 22, 38, 59, 91, 126, 150, 181, 195, 216, 222, 233, 249, 261, 278, 310, 341, 379, 396, 448, 563, 619, 650, 690, 695, 727, 778, 785, 837, 841, 847, 916, 927, 928, 956, 962, 972, 979, 1101, 1119, 1136, 1198, 1253, 1323, 1327, 1337, 1401, 1424, 1457, 1459, 1463, 1466, 1471, 1476, 1480, 1622, 1675, 3030, 3034, 3049, 3065, 3104, 3117, 3123, 3125, 3129, 3130, 3160, 3167, 3226
Zero-point energy: 122.2 kcal/mol
Entropy at 298.15 K (vibrations below 60 cm^-1 counted as 60): 509.1 J/(mol K)
Rotational constants (GHz): 1.322, 0.361, 0.334

25
CP(C)CC(=O)/C=C(\O)[S@@](C)=O
O -0.47 -1.52 -2.13
H 2.95 -0.76 1.23
H 2.64 0.88 0.62
C -0.13 -0.24 -2.01
C -0.25 1.17 1.92
H -3.17 1.12 -3.43
P 1.27 0.35 2.54
O -0.47 2.21 -2.90
S -0.84 0.83 -3.27
O 1.07 -1.84 -0.13
H 0.91 1.33 -1.10
C 2.18 -0.04 0.96
H -2.75 -0.51 -2.80
C -2.53 0.56 -2.74
C 0.71 0.27 -1.08
H 0.01 2.11 1.43
H -2.64 0.94 -1.73
C 0.57 -1.30 2.95
H 0.04 -1.98 -1.41
H 0.03 -1.75 2.11
H 1.37 -1.97 3.26
H -0.11 -1.18 3.79
H -0.83 0.56 1.23
H -0.87 1.41 2.78
C 1.31 -0.63 -0.11

**CO[C@@]1([Si](C)(C)C)CC[C@@H]2CC[C@@H]3CCCCC[C@@]321, C17H32OSi**

Frequencies (harmonic, cm-1): 66, 73, 95, 118, 123, 137, 151, 153, 170, 181, 191, 196, 203, 210, 220, 225, 239, 246, 268, 280, 299, 309, 320, 352, 368, 393, 406, 431, 476, 483, 554, 580, 601, 628, 640, 658, 685, 690, 698, 755, 762, 765, 771, 782, 810, 846, 854, 857, 862, 875, 891, 905, 926, 954, 961, 974, 985, 992, 1008, 1014, 1046, 1062, 1072, 1104, 1113, 1118, 1131, 1154, 1165, 1170, 1176, 1187, 1218, 1226, 1239, 1246, 1254, 1265, 1267, 1278, 1282, 1285, 1293, 1299, 1307, 1318, 1326, 1330, 1343, 1357, 1371, 1374, 1389, 1399, 1405, 1423, 1434, 1459, 1463, 1464, 1469, 1473, 1475, 1479, 1486, 1488, 1490, 1499, 1500, 1505, 1509, 1514, 1516, 1526, 1527, 3001, 3017, 3021, 3025, 3025, 3026, 3027, 3029, 3034, 3035, 3046, 3050, 3057, 3057, 3061, 3062, 3067, 3072, 3074, 3081, 3088, 3091, 3097, 3098, 3102, 3107, 3108, 3116, 3118, 3125, 3126, 3134
Zero-point energy: 290.4 kcal/mol
Entropy at 298.15 K (vibrations below 60 cm^-1 counted as 60): 607.5 J/(mol K)
Rotational constants (GHz): 0.474, 0.339, 0.271

51
CO[C@@]1([Si](C)(C)C)CC[C@@H]2CC[C@@H]3CCCCC[C@@]321
H 1.92 1.05 -0.83
C 0.36 3.20 1.41
C 1.22 -1.56 -2.78
H 1.34 3.22 -0.47
C -0.06 -0.86 -0.76
H -0.17 2.37 -0.51
C -0.30 2.30 2.47
H -3.10 -0.30 0.91
H 3.53 1.57 0.80
C 2.82 -0.39 1.55
H 0.45 1.93 3.17
C -2.14 1.23 -1.88
C 1.47 1.18 0.15
H 2.53 -0.60 2.58
H 1.24 3.66 1.84
H -1.60 -1.39 -3.59
C 0.70 -0.13 0.39
Si -1.87 -0.52 -1.27
H 0.96 -2.66 1.68
H -1.82 0.80 2.65
C -2.20 -1.66 -2.72
H 1.98 -2.13 -2.23
H -2.25 1.95 -1.07
H -1.61 1.39 1.02
C -1.06 1.10 1.92
C 1.29 -2.45 0.66
H -4.14 -0.86 -0.40
H 0.48 -2.26 -3.16
H -0.83 -2.67 0.19
C 0.09 -2.35 -0.31
H 1.98 -3.25 0.38
H -0.32 4.02 1.17
H -0.81 -1.01 1.65
O 0.65 -0.53 -2.00
H 2.42 -1.03 -0.42
C 2.62 1.12 1.20
H -2.00 -2.71 -2.48
H -3.25 -1.59 -3.00
H 1.70 -1.06 -3.62
H 2.36 1.68 2.10
H -0.98 2.92 3.06
H -3.03 -1.98 0.38
C -0.17 -0.12 1.66
H -1.32 1.55 -2.51
H -3.06 1.26 -2.47
C 0.73 2.52 0.09
H 3.86 -0.70 1.44
H 0.47 -0.24 2.54
H 0.19 -3.01 -1.17
C -3.14 -0.95 0.04
C 1.90 -1.07 0.55